Vibrations (computed, isolated molecules, harmonic):

C/N=C(\C[N+](=O)[O-])[S@](C)=O, C4H8N2O3S:

Vibrational wavenumbers, cm⁻¹: 41, 49, 63, 113, 150, 181, 203, 240, 278, 294, 326, 387, 431, 473, 540, 608, 688, 716, 830, 910, 940, 958, 984, 1042, 1080, 1110, 1128, 1176, 1240, 1330, 1344, 1404, 1437, 1458, 1466, 1472, 1490, 1519, 1613, 1718, 3025, 3051, 3066, 3101, 3142, 3160, 3163, 3168
Zero-point energy: 3.614 eV
Entropy at 298.15 K (vibrations below 60 cm^-1 counted as 60): 444.9 J/(mol K)
Rotational constants (GHz): 1.687, 0.855, 0.728

C/N=C(\C[SiH3])CCO, C5H13NOSi:

Vibrational wavenumbers, cm⁻¹: 50, 93, 110, 118, 148, 171, 211, 276, 334, 343, 474, 522, 544, 570, 632, 640, 758, 791, 873, 889, 944, 949, 965, 969, 1052, 1062, 1100, 1108, 1119, 1146, 1177, 1229, 1250, 1276, 1401, 1404, 1435, 1450, 1459, 1467, 1498, 1509, 1520, 1704, 2256, 2261, 2263, 3014, 3017, 3020, 3049, 3062, 3082, 3098, 3108, 3135, 3719
Zero-point energy: 4.762 eV
Entropy at 298.15 K (vibrations below 60 cm^-1 counted as 60): 421.4 J/(mol K)
Rotational constants (GHz): 2.526, 0.984, 0.784

C/N=C(\C[SiH3])SC, C4H11NSSi:

Vibrational wavenumbers, cm⁻¹: 72, 85, 94, 106, 152, 160, 200, 246, 312, 366, 460, 521, 558, 586, 727, 762, 776, 866, 940, 963, 969, 983, 983, 990, 1097, 1104, 1148, 1183, 1232, 1354, 1433, 1455, 1461, 1479, 1497, 1519, 1670, 2254, 2260, 2274, 3010, 3048, 3061, 3074, 3106, 3132, 3160, 3164
Zero-point energy: 3.847 eV
Entropy at 298.15 K (vibrations below 60 cm^-1 counted as 60): 420.0 J/(mol K)
Rotational constants (GHz): 2.263, 1.232, 0.896

C/N=C(/C[SiH3])[Si](C)(C)C, C6H17NSi2:

Vibrational wavenumbers, cm⁻¹: 28, 53, 97, 114, 118, 138, 156, 181, 186, 193, 209, 219, 238, 255, 283, 312, 456, 487, 523, 558, 640, 683, 690, 701, 704, 764, 771, 775, 830, 865, 867, 870, 940, 959, 985, 1028, 1068, 1106, 1151, 1163, 1261, 1291, 1292, 1300, 1427, 1438, 1456, 1460, 1461, 1469, 1470, 1478, 1492, 1506, 1658, 2211, 2264, 2270, 3019, 3026, 3029, 3030, 3030, 3056, 3102, 3107, 3108, 3110, 3110, 3119, 3123, 3128
Zero-point energy: 5.806 eV
Entropy at 298.15 K (vibrations below 60 cm^-1 counted as 60): 500.4 J/(mol K)
Rotational constants (GHz): 1.577, 0.705, 0.586

C/N=C(/C[SiH3])c1ccc(OC)cc1, C10H15NOSi:

Vibrational wavenumbers, cm⁻¹: 22, 42, 63, 98, 105, 122, 147, 176, 220, 258, 268, 272, 303, 388, 422, 427, 505, 508, 526, 553, 612, 638, 659, 702, 747, 789, 821, 830, 850, 858, 939, 958, 964, 970, 980, 1002, 1032, 1076, 1085, 1120, 1128, 1165, 1174, 1183, 1196, 1200, 1213, 1284, 1304, 1336, 1338, 1438, 1441, 1443, 1480, 1494, 1507, 1510, 1517, 1552, 1621, 1660, 1694, 2249, 2252, 2258, 3020, 3023, 3046, 3092, 3092, 3110, 3112, 3161, 3179, 3181, 3207, 3221
Zero-point energy: 6.146 eV
Entropy at 298.15 K (vibrations below 60 cm^-1 counted as 60): 500.4 J/(mol K)
Rotational constants (GHz): 1.164, 0.374, 0.335

C/N=C(/C[SiH3])c1ccc([N+](=O)[O-])cc1, C9H12N2O2Si:

Vibrational wavenumbers, cm⁻¹: 24, 33, 59, 61, 99, 116, 128, 164, 197, 249, 268, 281, 348, 392, 414, 481, 517, 521, 539, 562, 615, 651, 675, 714, 756, 762, 799, 852, 856, 868, 881, 938, 963, 970, 988, 998, 1001, 1036, 1082, 1117, 1124, 1133, 1165, 1175, 1194, 1199, 1301, 1321, 1340, 1387, 1430, 1440, 1444, 1493, 1512, 1530, 1585, 1646, 1651, 1698, 2249, 2258, 2267, 3022, 3050, 3097, 3114, 3116, 3191, 3194, 3236, 3236
Zero-point energy: 5.317 eV
Entropy at 298.15 K (vibrations below 60 cm^-1 counted as 60): 508.6 J/(mol K)
Rotational constants (GHz): 1.130, 0.304, 0.282